# Conformers, computed (isolated molecules, atoms numbered as in the SMILES, hydrogens last, from a machine-learned potential, ±0.4 kJ/mol)

## NC(=O)N[C@@H](CCl)C(=O)O

conformer  shape                                                                                                                          ΔE (kJ/mol)
1          H11-N1-C2-O3 -16°; N1-C2-N4-C5 171°; C2-N4-C5-C6 81°; N4-C5-C6-Cl7 65°; N4-C5-C8-O9 2°                                         0.00
2          H11-N1-C2-O3 163°; N1-C2-N4-C5 -161°; C2-N4-C5-C6 158°; N4-C5-C6-Cl7 -59°; N4-C5-C8-O9 -122°; hydrogen bond O10-H···O3 1.69 Å  1.17
3          H11-N1-C2-O3 -153°; N1-C2-N4-C5 167°; C2-N4-C5-C6 158°; N4-C5-C6-Cl7 60°; N4-C5-C8-O9 179°                                     7.12
4          H11-N1-C2-O3 14°; N1-C2-N4-C5 -172°; C2-N4-C5-C6 72°; N4-C5-C6-Cl7 -179°; N4-C5-C8-O9 -40°                                     10.67
5          H11-N1-C2-O3 -15°; N1-C2-N4-C5 167°; C2-N4-C5-C6 83°; N4-C5-C6-Cl7 -167°; N4-C5-C8-O9 6°; hydrogen bond N4-H···O9 2.09 Å       11.89

## NC(=O)N[C@@H](Oc1ccccc1)C(=O)O

conformer  shape                                                                                       ΔE (kJ/mol)
1          H16-N1-C2-O3 14°; N1-C2-N4-C5 171°; C2-N4-C5-O6 129°; N4-C5-O6-C7 -77°; C5-O6-C7-C8 180°    0.00
2          H16-N1-C2-O3 157°; N1-C2-N4-C5 166°; C2-N4-C5-O6 129°; N4-C5-O6-C7 -75°; C5-O6-C7-C8 -2°    2.02
3          H16-N1-C2-O3 14°; N1-C2-N4-C5 -169°; C2-N4-C5-O6 81°; N4-C5-O6-C7 -136°; C5-O6-C7-C8 52°    2.38
4          H16-N1-C2-O3 -152°; N1-C2-N4-C5 172°; C2-N4-C5-O6 92°; N4-C5-O6-C7 64°; C5-O6-C7-C8 -179°   9.36
5          H16-N1-C2-O3 155°; N1-C2-N4-C5 -165°; C2-N4-C5-O6 80°; N4-C5-O6-C7 -159°; C5-O6-C7-C8 171°  9.88

## N[C@@H](C(=O)O)C(F)F

conformer  shape                                                                                                  ΔE (kJ/mol)
1          H9-N1-C2-C3 -89°; N1-C2-C3-O4 167°; C2-C3-O5-H12 3°; N1-C2-C6-F7 -51°; hydrogen bond O5-H···N1 1.94 Å  0.00
2          H9-N1-C2-C3 -44°; N1-C2-C3-O4 13°; C2-C3-O5-H12 -178°; N1-C2-C6-F7 -61°                                7.51
3          H9-N1-C2-C3 -46°; N1-C2-C3-O4 17°; C2-C3-O5-H12 -178°; N1-C2-C6-F7 -68°                                9.83
4          H9-N1-C2-C3 -58°; N1-C2-C3-O4 -167°; C2-C3-O5-H12 177°; N1-C2-C6-F7 -59°                               10.14

## N[C@@H](C(=O)O)[N+](=O)[O-]

conformer  shape                                                                                                  ΔE (kJ/mol)
1          H9-N1-C2-C3 -173°; N1-C2-C3-O4 49°; C2-C3-O5-H12 -180°; N1-C2-N6-O7 13°                                0.00
2          H9-N1-C2-C3 176°; N1-C2-C3-O4 -118°; C2-C3-O5-H12 -179°; N1-C2-N6-O7 11°                               2.73
3          H9-N1-C2-C3 -77°; N1-C2-C3-O4 155°; C2-C3-O5-H12 7°; N1-C2-N6-O7 143°; hydrogen bond O5-H···N1 2.02 Å  8.38
4          H9-N1-C2-C3 -5°; N1-C2-C3-O4 -4°; C2-C3-O5-H12 -178°; N1-C2-N6-O7 106°                                 10.77

## N[C@@H](C(=O)O)c1ccc(Cl)cc1

conformer  shape                                                                                                  ΔE (kJ/mol)
1          H13-N1-C2-C3 -37°; N1-C2-C3-O4 29°; C2-C3-O5-H16 -176°; N1-C2-C6-C7 126°                               0.00
2          H13-N1-C2-C3 36°; N1-C2-C3-O4 -7°; C2-C3-O5-H16 179°; N1-C2-C6-C7 -38°                                 1.26
3          H13-N1-C2-C3 -94°; N1-C2-C3-O4 167°; C2-C3-O5-H16 3°; N1-C2-C6-C7 95°; hydrogen bond O5-H···N1 1.90 Å  3.56
4          H13-N1-C2-C3 -174°; N1-C2-C3-O4 -142°; C2-C3-O5-H16 177°; N1-C2-C6-C7 160°                             6.54
5          H13-N1-C2-C3 176°; N1-C2-C3-O4 132°; C2-C3-O5-H16 -179°; N1-C2-C6-C7 138°                              7.85

## N[C@@H](C(=O)O)c1ccc(F)cc1

conformer  shape                                                                                                   ΔE (kJ/mol)
1          H13-N1-C2-C3 -157°; N1-C2-C3-O4 30°; C2-C3-O5-H16 -176°; N1-C2-C6-C7 -55°                               0.00
2          H13-N1-C2-C3 36°; N1-C2-C3-O4 -7°; C2-C3-O5-H16 179°; N1-C2-C6-C7 -38°                                  1.40
3          H13-N1-C2-C3 149°; N1-C2-C3-O4 167°; C2-C3-O5-H16 3°; N1-C2-C6-C7 -82°; hydrogen bond O5-H···N1 1.89 Å  3.41
4          H13-N1-C2-C3 -174°; N1-C2-C3-O4 -140°; C2-C3-O5-H16 177°; N1-C2-C6-C7 138°                              6.79
5          H13-N1-C2-C3 58°; N1-C2-C3-O4 132°; C2-C3-O5-H16 -179°; N1-C2-C6-C7 -43°                                7.82